Conformers of CN(C)[N@@]1C[C@@H]1C1CC1, calculated (isolated molecules, atoms numbered as in the SMILES, hydrogens last, ±0.1 kcal/mol)

conformer: shape | relative energy (kcal/mol)
1: C1-N2-N4-C5 90°; C5-C6-C7-C8 -121° | 0.00
2: C1-N2-N4-C5 -154°; C5-C6-C7-C8 -178° | 1.12
3: C1-N2-N4-C5 -153°; C5-C6-C7-C8 58° | 1.37